Conformers (computed, gas phase, atoms numbered as in the SMILES, hydrogens last, machine-learned potential, ±0.1 kcal/mol)

CSc1cccc(/C=C\CC=O)c1

conformer	shape	energy above the lowest (kcal/mol)
1	C1-S2-C3-C4 -175°; C6-C7-C8-C9 -142°; C8-C9-C10-C11 -105°; C9-C10-C11-O12 121°	0.00
2	C1-S2-C3-C4 178°; C6-C7-C8-C9 -134°; C8-C9-C10-C11 -102°; C9-C10-C11-O12 16°	0.76
3	C1-S2-C3-C4 175°; C6-C7-C8-C9 133°; C8-C9-C10-C11 103°; C9-C10-C11-O12 -16°	0.77
4	C1-S2-C3-C4 -52°; C6-C7-C8-C9 37°; C8-C9-C10-C11 -102°; C9-C10-C11-O12 117°	2.28

CSc1cccc(/C=C/CCc2ccccc2)c1

conformer	shape	energy above the lowest (kcal/mol)
1	C1-S2-C3-C4 178°; C6-C7-C8-C9 159°; C8-C9-C10-C11 -113°; C9-C10-C11-C12 -57°; C10-C11-C12-C13 -79°	0.00
2	C1-S2-C3-C4 -179°; C6-C7-C8-C9 -22°; C8-C9-C10-C11 104°; C9-C10-C11-C12 -65°; C10-C11-C12-C13 91°	0.45
3	C1-S2-C3-C4 -180°; C6-C7-C8-C9 -153°; C8-C9-C10-C11 -98°; C9-C10-C11-C12 67°; C10-C11-C12-C13 -92°	0.60
4	C1-S2-C3-C4 1°; C6-C7-C8-C9 -15°; C8-C9-C10-C11 -111°; C9-C10-C11-C12 67°; C10-C11-C12-C13 -93°	0.77
5	C1-S2-C3-C4 -57°; C6-C7-C8-C9 20°; C8-C9-C10-C11 -102°; C9-C10-C11-C12 66°; C10-C11-C12-C13 -91°	1.61

CSc1cccc(/C=C/CN)c1

conformer	shape	energy above the lowest (kcal/mol)
1	C1-S2-C3-C4 -179°; C6-C7-C8-C9 176°; C8-C9-C10-N11 -124°; C9-C10-N11-H23 -176°	0.00
2	C1-S2-C3-C4 0°; C6-C7-C8-C9 -7°; C8-C9-C10-N11 124°; C9-C10-N11-H23 -66°	0.12
3	C1-S2-C3-C4 1°; C6-C7-C8-C9 10°; C8-C9-C10-N11 124°; C9-C10-N11-H23 176°	0.15
4	C1-S2-C3-C4 -180°; C6-C7-C8-C9 -174°; C8-C9-C10-N11 -116°; C9-C10-N11-H23 -64°	0.20
5	C1-S2-C3-C4 179°; C6-C7-C8-C9 19°; C8-C9-C10-N11 124°; C9-C10-N11-H23 -66°	0.32

CSc1cccc(/C=C/CO)c1

conformer	shape	energy above the lowest (kcal/mol)
1	C1-S2-C3-C4 178°; C6-C7-C8-C9 168°; C8-C9-C10-O11 -120°; C9-C10-O11-H23 55°	0.00
2	C1-S2-C3-C4 0°; C6-C7-C8-C9 13°; C8-C9-C10-O11 -119°; C9-C10-O11-H23 54°	0.07
3	C1-S2-C3-C4 60°; C6-C7-C8-C9 -174°; C8-C9-C10-O11 -121°; C9-C10-O11-H23 55°	1.14
4	C1-S2-C3-C4 119°; C6-C7-C8-C9 -10°; C8-C9-C10-O11 121°; C9-C10-O11-H23 -56°	1.14
5	C1-S2-C3-C4 71°; C6-C7-C8-C9 -14°; C8-C9-C10-O11 120°; C9-C10-O11-H23 -55°	1.20

CSc1cccc(/C=C\CO)c1

conformer	shape	energy above the lowest (kcal/mol)
1	C1-S2-C3-C4 178°; C6-C7-C8-C9 -146°; C8-C9-C10-O11 -89°; C9-C10-O11-H23 -52°	0.00
2	C1-S2-C3-C4 0°; C6-C7-C8-C9 -37°; C8-C9-C10-O11 -139°; C9-C10-O11-H23 62°	0.88
3	C1-S2-C3-C4 122°; C6-C7-C8-C9 -39°; C8-C9-C10-O11 -138°; C9-C10-O11-H23 61°	1.89
4	C1-S2-C3-C4 118°; C6-C7-C8-C9 -40°; C8-C9-C10-O11 107°; C9-C10-O11-H23 -40°	2.60

CSc1cccc(/C=C/C[N+](=O)[O-])c1

conformer	shape	energy above the lowest (kcal/mol)
1	C1-S2-C3-C4 -179°; C6-C7-C8-C9 -175°; C8-C9-C10-N11 120°; C9-C10-N11-O12 -127°	0.00
2	C1-S2-C3-C4 -2°; C6-C7-C8-C9 12°; C8-C9-C10-N11 119°; C9-C10-N11-O12 61°	0.15
3	C1-S2-C3-C4 3°; C6-C7-C8-C9 166°; C8-C9-C10-N11 -117°; C9-C10-N11-O12 113°	0.37
4	C1-S2-C3-C4 -1°; C6-C7-C8-C9 -161°; C8-C9-C10-N11 -117°; C9-C10-N11-O12 -68°	0.37
5	C1-S2-C3-C4 115°; C6-C7-C8-C9 -171°; C8-C9-C10-N11 -119°; C9-C10-N11-O12 -57°	1.28